## Bonds broken and formed, calculated (isolated molecules, 298.15 K, bond dissociation enthalpies in kJ/mol, ±3 kJ/mol)

CC(=O)NCOS(=O)(=O)c1ccccc1 + [H][H] (hydrogen) -> CC=O (acetaldehyde) + NCOS(=O)(=O)c1ccccc1: ΔH 39.5 kJ/mol
  broken: C-N in CC(=O)NCOS(=O)(=O)c1ccccc1 412.4, H-H in [H][H] (hydrogen) 435.4
  formed: C-H in CC=O (acetaldehyde) 372.9, N-H in NCOS(=O)(=O)c1ccccc1 435.4

COC(=O)COS(=O)(=O)c1ccccc1 + ClCl (chlorine) -> COC(=O)COS(=O)(=O)c1ccc(Cl)cc1 + Cl (hydrogen chloride): ΔH -119.8 kJ/mol
  broken: C-H in COC(=O)COS(=O)(=O)c1ccccc1 473.2, Cl-Cl in ClCl (chlorine) 242.0
  formed: C-Cl in COC(=O)COS(=O)(=O)c1ccc(Cl)cc1 403.9, H-Cl in Cl (hydrogen chloride) 431.1

COC(=O)c1cccc(S(=O)(=O)OC)c1 + Cl (hydrogen chloride) -> CCl (chloromethane) + COS(=O)(=O)c1cccc(C(=O)O)c1: ΔH -12.7 kJ/mol
  broken: C-O in COC(=O)c1cccc(S(=O)(=O)OC)c1 368.6, Cl-H in Cl (hydrogen chloride) 431.1
  formed: C-Cl in CCl (chloromethane) 349.7, O-H in COS(=O)(=O)c1cccc(C(=O)O)c1 462.7